## Conformers, calculated (gas phase, atoms numbered as in the SMILES, hydrogens last, ±0.1 kcal/mol)

### CS(=O)(=O)/C=C/C(=O)OCCO

{"conformer": "1", "shape": "C1-S2-C5-C6 117°; C5-C6-C7-O8 2°; C6-C7-O9-C10 -179°; C7-O9-C10-C11 -179°; O9-C10-C11-O12 -64°", "energy_above_the_lowest_kcal_per_mol": 0.00}
{"conformer": "2", "shape": "C1-S2-C5-C6 -118°; C5-C6-C7-O8 -4°; C6-C7-O9-C10 -176°; C7-O9-C10-C11 -72°; O9-C10-C11-O12 94°; hydrogen bond O12-H···O8 1.94 Å", "energy_above_the_lowest_kcal_per_mol": 0.05}
{"conformer": "3", "shape": "C1-S2-C5-C6 -119°; C5-C6-C7-O8 -5°; C6-C7-O9-C10 177°; C7-O9-C10-C11 68°; O9-C10-C11-O12 -97°; hydrogen bond O12-H···O8 1.95 Å", "energy_above_the_lowest_kcal_per_mol": 0.11}
{"conformer": "4", "shape": "C1-S2-C5-C6 117°; C5-C6-C7-O8 -178°; C6-C7-O9-C10 -175°; C7-O9-C10-C11 -71°; O9-C10-C11-O12 96°; hydrogen bond O12-H···O8 1.94 Å", "energy_above_the_lowest_kcal_per_mol": 0.83}

### CS(=O)(=O)/C=C\C(=O)OCCO

{"conformer": "1", "shape": "C1-S2-C5-C6 -87°; C5-C6-C7-O8 -128°; C6-C7-O9-C10 -179°; C7-O9-C10-C11 82°; O9-C10-C11-O12 61°; hydrogen bond O12-H···O4 1.91 Å", "energy_above_the_lowest_kcal_per_mol": 0.00}
{"conformer": "2", "shape": "C1-S2-C5-C6 -84°; C5-C6-C7-O8 72°; C6-C7-O9-C10 176°; C7-O9-C10-C11 -75°; O9-C10-C11-O12 -59°; hydrogen bond O12-H···O4 2.06 Å", "energy_above_the_lowest_kcal_per_mol": 0.52}
{"conformer": "3", "shape": "C1-S2-C5-C6 -86°; C5-C6-C7-O8 -139°; C6-C7-O9-C10 -177°; C7-O9-C10-C11 153°; O9-C10-C11-O12 -71°; hydrogen bond O12-H···O3 1.93 Å", "energy_above_the_lowest_kcal_per_mol": 1.98}
{"conformer": "4", "shape": "C1-S2-C5-C6 85°; C5-C6-C7-O8 -68°; C6-C7-O9-C10 -177°; C7-O9-C10-C11 178°; O9-C10-C11-O12 64°", "energy_above_the_lowest_kcal_per_mol": 3.62}

### CS(=O)(=O)/C=C\C(=O)OCF

{"conformer": "1", "shape": "C1-S2-C5-C6 86°; C5-C6-C7-O8 -63°; C6-C7-O9-C10 180°; C7-O9-C10-F11 -83°", "energy_above_the_lowest_kcal_per_mol": 0.00}
{"conformer": "2", "shape": "C1-S2-C5-C6 -92°; C5-C6-C7-O8 -122°; C6-C7-O9-C10 -170°; C7-O9-C10-F11 175°", "energy_above_the_lowest_kcal_per_mol": 1.50}
{"conformer": "3", "shape": "C1-S2-C5-C6 -82°; C5-C6-C7-O8 46°; C6-C7-O9-C10 180°; C7-O9-C10-F11 -84°", "energy_above_the_lowest_kcal_per_mol": 1.51}

### CS(=O)(=O)/C=C/C(=O)OC[N+](=O)[O-]

{"conformer": "1", "shape": "C1-S2-C5-C6 117°; C5-C6-C7-O8 -1°; C6-C7-O9-C10 -175°; C7-O9-C10-N11 78°; O9-C10-N11-O12 176°", "energy_above_the_lowest_kcal_per_mol": 0.00}
{"conformer": "2", "shape": "C1-S2-C5-C6 -118°; C5-C6-C7-O8 -1°; C6-C7-O9-C10 177°; C7-O9-C10-N11 -79°; O9-C10-N11-O12 4°", "energy_above_the_lowest_kcal_per_mol": 0.00}
{"conformer": "3", "shape": "C1-S2-C5-C6 -114°; C5-C6-C7-O8 -169°; C6-C7-O9-C10 -172°; C7-O9-C10-N11 80°; O9-C10-N11-O12 174°", "energy_above_the_lowest_kcal_per_mol": 0.43}
{"conformer": "4", "shape": "C1-S2-C5-C6 120°; C5-C6-C7-O8 7°; C6-C7-O9-C10 176°; C7-O9-C10-N11 -79°; O9-C10-N11-O12 -174°", "energy_above_the_lowest_kcal_per_mol": 0.52}

### CS(=O)(=O)/C=C/C(=O)OCc1ccc(C#N)cc1

{"conformer": "1", "shape": "C1-S2-C5-C6 -116°; C5-C6-C7-O8 0°; C6-C7-O9-C10 178°; C7-O9-C10-C11 -82°; O9-C10-C11-C12 -77°", "energy_above_the_lowest_kcal_per_mol": 0.00}
{"conformer": "2", "shape": "C1-S2-C5-C6 -117°; C5-C6-C7-O8 -2°; C6-C7-O9-C10 179°; C7-O9-C10-C11 -85°; O9-C10-C11-C12 -83°", "energy_above_the_lowest_kcal_per_mol": 0.01}
{"conformer": "3", "shape": "C1-S2-C5-C6 -118°; C5-C6-C7-O8 -2°; C6-C7-O9-C10 -178°; C7-O9-C10-C11 83°; O9-C10-C11-C12 -100°", "energy_above_the_lowest_kcal_per_mol": 0.13}
{"conformer": "4", "shape": "C1-S2-C5-C6 119°; C5-C6-C7-O8 5°; C6-C7-O9-C10 178°; C7-O9-C10-C11 -81°; O9-C10-C11-C12 -77°", "energy_above_the_lowest_kcal_per_mol": 0.14}
{"conformer": "5", "shape": "C1-S2-C5-C6 -116°; C5-C6-C7-O8 1°; C6-C7-O9-C10 179°; C7-O9-C10-C11 -173°; O9-C10-C11-C12 -162°", "energy_above_the_lowest_kcal_per_mol": 1.03}

### CS(=O)(=O)/C=C\C(=O)OCc1ccc(C#N)cc1

{"conformer": "1", "shape": "C1-S2-C5-C6 -91°; C5-C6-C7-O8 -126°; C6-C7-O9-C10 -172°; C7-O9-C10-C11 163°; O9-C10-C11-C12 -81°", "energy_above_the_lowest_kcal_per_mol": 0.00}
{"conformer": "2", "shape": "C1-S2-C5-C6 -91°; C5-C6-C7-O8 -125°; C6-C7-O9-C10 -171°; C7-O9-C10-C11 162°; O9-C10-C11-C12 95°", "energy_above_the_lowest_kcal_per_mol": 0.02}
{"conformer": "3", "shape": "C1-S2-C5-C6 -85°; C5-C6-C7-O8 67°; C6-C7-O9-C10 176°; C7-O9-C10-C11 -76°; O9-C10-C11-C12 -70°", "energy_above_the_lowest_kcal_per_mol": 0.29}
{"conformer": "4", "shape": "C1-S2-C5-C6 -85°; C5-C6-C7-O8 58°; C6-C7-O9-C10 177°; C7-O9-C10-C11 -89°; O9-C10-C11-C12 -90°", "energy_above_the_lowest_kcal_per_mol": 0.62}